Deprotonation enthalpies, computed (isolated molecules, 298.15 K, from a machine-learned potential, ±1.9 kJ/mol)

**COC(O)(S)CCN**

| ion formed | atom | deprotonation enthalpy (kJ/mol) |
| --- | --- | --- |
| COC(O)([S-])CCN | S | 1428 |

**C#Cc1cc(C)[nH]n1**

| ion formed | atom | deprotonation enthalpy (kJ/mol) |
| --- | --- | --- |
| C#Cc1cc(C)[n-]n1 | N | 1450 |
| [C-]#Cc1cc(C)[nH]n1 | C | 1572 |

**C[N+]([O-])=CCO**

| ion formed | atom | deprotonation enthalpy (kJ/mol) |
| --- | --- | --- |
| C[N+]([O-])=CC[O-] | O | 1528 |

**O=c1ccn(S)cc1**

| ion formed | atom | deprotonation enthalpy (kJ/mol) |
| --- | --- | --- |
| O=c1ccn([S-])cc1 | S | 1345 |

**CS(=O)NC(=S)NBr**

| ion formed | atom | deprotonation enthalpy (kJ/mol) |
| --- | --- | --- |
| CS(=O)[N-]C(=S)NBr | N | 1343 |
| CS(=O)NC(=S)[N-]Br | N | 1344 |

**NC1CN(C=O)CCO1**

| ion formed | atom | deprotonation enthalpy (kJ/mol) |
| --- | --- | --- |
| [NH-]C1CN(C=O)CCO1 | N | 1571 |

**O=CC=CC(O)C=O**

| ion formed | atom | deprotonation enthalpy (kJ/mol) |
| --- | --- | --- |
| O=CC=C[C-](O)C=O | C | 1342 |
| O=CC=CC([O-])C=O | O | 1470 |